# Computed deprotonation enthalpy by substituent (isolated molecules, 298.15 K, ±1.9 kJ/mol)

substituent: molecule, product, deprotonation enthalpy (kJ/mol)
carboxymethyl: CC(=O)N(C)CCC(=O)O, [CH2-]C(=O)N(C)CCC(=O)O, 1483
nitro: CC(=O)N(C)C[N+](=O)[O-], [CH2-]C(=O)N(C)C[N+](=O)[O-], 1516
dihydroxyboryl: CC(=O)N(C)CB(O)O, [CH2-]C(=O)N(C)CB(O)O, 1517
trifluoromethoxy: CC(=O)N(C)COC(F)(F)F, [CH2-]C(=O)N(C)COC(F)(F)F, 1519
carbamoyl: CC(=O)N(C)CC(N)=O, [CH2-]C(=O)N(C)CC(N)=O, 1522
4-nitrophenyl: CC(=O)N(C)Cc1ccc([N+](=O)[O-])cc1, [CH2-]C(=O)N(C)Cc1ccc([N+](=O)[O-])cc1, 1523
methylsulfinyl: CC(=O)N(C)CS(C)=O, [CH2-]C(=O)N(C)CS(C)=O, 1524
4-cyanophenyl: CC(=O)N(C)Cc1ccc(C#N)cc1, [CH2-]C(=O)N(C)Cc1ccc(C#N)cc1, 1525
phenoxy: CC(=O)N(C)COc1ccccc1, [CH2-]C(=O)N(C)COc1ccccc1, 1532
2-hydroxyethyl: CC(=O)N(C)CCCO, [CH2-]C(=O)N(C)CCCO, 1533
4-(trifluoromethyl)phenyl: CC(=O)N(C)Cc1ccc(C(F)(F)F)cc1, [CH2-]C(=O)N(C)Cc1ccc(C(F)(F)F)cc1, 1534
acetamido: CC(=O)NCN(C)C(C)=O, [CH2-]C(=O)N(C)CNC(C)=O, 1535
hydroxymethyl: CC(=O)N(C)CCO, [CH2-]C(=O)N(C)CCO, 1536
4-pyridyl: CC(=O)N(C)Cc1ccncc1, [CH2-]C(=O)N(C)Cc1ccncc1, 1539
hydroxy: CC(=O)N(C)CO, [CH2-]C(=O)N(C)CO, 1540
mercapto: CC(=O)N(C)CS, [CH2-]C(=O)N(C)CS, 1542
cyanomethyl: CC(=O)N(C)CCC#N, [CH2-]C(=O)N(C)CCC#N, 1542
4-chlorophenyl: CC(=O)N(C)Cc1ccc(Cl)cc1, [CH2-]C(=O)N(C)Cc1ccc(Cl)cc1, 1542
acetyl: CC(=O)CN(C)C(C)=O, [CH2-]C(=O)N(C)CC(C)=O, 1543
trifluoromethyl: CC(=O)N(C)CC(F)(F)F, [CH2-]C(=O)N(C)CC(F)(F)F, 1543
difluoromethyl: CC(=O)N(C)CC(F)F, [CH2-]C(=O)N(C)CC(F)F, 1543
fluoro: CC(=O)N(C)CF, [CH2-]C(=O)N(C)CF, 1544
4-fluorophenyl: CC(=O)N(C)Cc1ccc(F)cc1, [CH2-]C(=O)N(C)Cc1ccc(F)cc1, 1546
phenyl: CC(=O)N(C)Cc1ccccc1, [CH2-]C(=O)N(C)Cc1ccccc1, 1556
2-furyl: CC(=O)N(C)Cc1ccco1, [CH2-]C(=O)N(C)Cc1ccco1, 1556
dimethylphosphino: CC(=O)N(C)CP(C)C, [CH2-]C(=O)N(C)CP(C)C, 1557
4-methoxyphenyl: COc1ccc(CN(C)C(C)=O)cc1, [CH2-]C(=O)N(C)Cc1ccc(OC)cc1, 1558
amino: CC(=O)N(C)CN, [CH2-]C(=O)N(C)CN, 1558
oxiranyl: CC(=O)N(C)CC1CO1, [CH2-]C(=O)N(C)CC1CO1, 1559
fluoromethyl: CC(=O)N(C)CCF, [CH2-]C(=O)N(C)CCF, 1561
4-aminophenyl: CC(=O)N(C)Cc1ccc(N)cc1, [CH2-]C(=O)N(C)Cc1ccc(N)cc1, 1562
benzyl: CC(=O)N(C)CCc1ccccc1, [CH2-]C(=O)N(C)CCc1ccccc1, 1563
silyl: CC(=O)N(C)C[SiH3], [CH2-]C(=O)N(C)C[SiH3], 1564
propynyl: CC#CCN(C)C(C)=O, [CH2-]C(=O)N(C)CC#CC, 1567
tert-butyl: CC(=O)N(C)CC(C)(C)C, [CH2-]C(=O)N(C)CC(C)(C)C, 1567
trimethylsilyl: CC(=O)N(C)C[Si](C)(C)C, [CH2-]C(=O)N(C)C[Si](C)(C)C, 1569
cyclobutyl: CC(=O)N(C)CC1CCC1, [CH2-]C(=O)N(C)CC1CCC1, 1570
isopropyl: CC(=O)N(C)CC(C)C, [CH2-]C(=O)N(C)CC(C)C, 1572
methyl: CCN(C)C(C)=O, [CH2-]C(=O)N(C)CC, 1576
H: CC(=O)N(C)C, [CH2-]C(=O)N(C)C, 1576